Geometry, computed (gas phase, Å, at the energy minimum)

**NC(=O)[C@H]1C=C1C(=O)O, C5H5NO3**

Rotational constants (GHz): 3.591, 1.118, 0.926

14
NC(=O)[C@H]1C=C1C(=O)O C5H5NO3
H 0.0260 -1.7504 0.9175
O -0.0292 -2.5338 0.3270
C -0.1481 0.6158 -0.5918
H -1.1319 2.6408 0.6792
H -1.0271 2.0417 2.3018
N -0.8878 1.9085 1.3170
C -0.3094 0.7706 0.8883
C 1.2194 0.3265 -1.1509
C 0.4417 -0.6968 -1.0425
O 0.2685 -2.9147 -1.8521
H 2.1924 0.7449 -1.3199
H -0.8876 1.1167 -1.2092
O 0.0483 -0.1134 1.6616
C 0.2248 -2.1564 -0.9258

**NC(=O)[C@H]1C=C1C1CC1, C7H9NO**

Rotational constants (GHz): 2.767, 1.151, 1.028

18
NC(=O)[C@H]1C=C1C1CC1 C7H9NO
C -0.5063 -0.0169 0.8557
H -1.2170 1.9277 -0.0403
N -1.2564 -0.8846 -1.8552
C 1.9136 0.6717 1.1358
C -1.2126 0.8487 -0.1590
C -1.7986 -0.0392 0.9126
C 0.8308 -0.3763 1.2779
H -1.4119 -1.1695 -2.8043
C -1.2449 0.4568 -1.6026
H 0.8987 -1.0472 2.1213
H 2.6337 -1.2712 0.3490
H -1.4437 -1.5349 -1.1155
H 1.5832 -0.3289 -0.8097
H 2.6623 0.7043 1.9112
H 1.6106 1.6284 0.7395
O -1.2220 1.2869 -2.4927
H -2.7160 -0.3595 1.3670
C 1.8966 -0.4963 0.2094

**NC(=O)[C@H]1C=C1[C@H]1CO1, C6H7NO2**

Rotational constants (GHz): 2.876, 1.152, 1.018

16
NC(=O)[C@H]1C=C1[C@H]1CO1 C6H7NO2
C 0.0038 1.1397 -0.1530
H 1.0589 -3.1934 0.1375
C 1.1099 0.2483 0.3312
C 0.7608 -2.1960 -0.1566
H 2.6117 -1.2847 0.6168
N -2.3566 1.2469 -0.6221
C -1.4008 0.7664 0.2152
C 1.6663 -1.0799 0.1315
H -3.3145 1.0098 -0.4443
C 1.0016 1.3732 0.9526
H -2.1222 1.7856 -1.4323
H 0.1235 1.6634 -1.0982
O -1.6653 0.0783 1.1846
H -0.3010 -1.9962 -0.2082
O 1.5474 -1.6106 -1.1925
H 1.2765 2.0492 1.7379

**NC(=O)[C@H]1C=C1[C@@H]1CO1, C6H7NO2**

Rotational constants (GHz): 3.071, 1.169, 0.995

16
NC(=O)[C@H]1C=C1[C@@H]1CO1 C6H7NO2
H -1.4374 -0.6566 -1.6880
O 0.1632 0.7260 -1.8776
H 1.5939 -0.2724 -0.5119
H -1.7543 0.7925 -2.7828
H -0.9038 2.3305 -0.9797
C -0.7371 1.2655 -0.8874
H 2.6536 -1.4959 0.0711
C -0.2222 0.9113 1.7026
C -0.3129 -0.5237 1.2374
O 1.0795 -2.3696 1.7608
C -1.2191 0.3722 -1.9425
H -0.0302 1.5365 2.5530
C -0.5121 0.7475 0.4539
N 1.8720 -0.8870 0.2359
C 0.9298 -1.3569 1.1021
H -1.1630 -1.1198 1.5530

**NC(=O)[C@H]1C=C1CC(=O)O, C6H7NO3**

Rotational constants (GHz): 2.871, 0.831, 0.709

17
NC(=O)[C@H]1C=C1CC(=O)O C6H7NO3
C -1.4337 0.3135 -0.8046
H 1.5136 1.3234 1.0409
C 1.6121 0.2379 1.0375
C -1.1631 -0.1099 0.6000
O -0.5888 0.1936 -1.6875
N -2.6427 0.8564 -1.0482
H 2.1036 -0.0565 1.9612
H 1.0875 -0.1206 -1.3543
H -0.6252 -2.4949 0.7777
O 2.0619 -0.2489 -1.3186
C 2.5723 -0.1289 -0.0993
C 0.2799 -0.3931 0.9278
H -3.3459 0.8996 -0.3369
C -0.4737 -1.4338 0.8192
H -2.8654 1.1427 -1.9838
O 3.7473 -0.2621 0.1134
H -1.8396 0.2817 1.3556

**NC1=C[C@H]1c1ccco1, C7H7NO**

Rotational constants (GHz): 4.183, 1.066, 0.997

16
NC1=C[C@H]1c1ccco1 C7H7NO
C 2.3152 1.3051 -0.5698
C -0.2639 -1.1979 0.3142
C 1.9888 0.0714 0.0834
C -1.7075 -0.9145 0.5279
C 1.1583 1.7613 -1.1032
H 2.6526 -0.5847 0.6183
H -3.4568 -0.0687 1.0449
H 3.2771 1.7815 -0.6343
N -2.5555 -0.3203 1.4153
H -1.7491 -2.1064 -1.4374
H -2.1369 0.4120 1.9622
C 0.6580 -0.1249 -0.1079
C -1.4510 -1.6072 -0.5374
H 0.2354 -1.9418 0.9331
H 0.9009 2.6312 -1.6777
O 0.1344 0.9040 -0.8315